Calculated heats of reaction (isolated molecules, 298.15 K, ±0.6 kcal/mol)

reaction: heat of reaction (kcal/mol)
OC(F)CCCl → FC=CCCl + water (O): 20.9
OC(F)CCCl + methane (C) → CCC(O)F + chloromethane (CCl): 4.3
Cc1c[nH]c(Cl)n1 + chlorine (ClCl) → ClCc1c[nH]c(Cl)n1 + hydrogen chloride (Cl): -26.2
CC1CCC(C=O)CC1 + hydrogen ([H][H]) → CC1CCC(CO)CC1: -16.7
CC1CCC(C=O)CC1 + hydrogen peroxide (OO) → CC1CCC(C(=O)O)CC1 + water (O): -88.5